## Conformers (calculated, gas phase, atoms numbered as in the SMILES, hydrogens last, from a machine-learned potential, ±0.1 kcal/mol)

### CC/C(=C/CCl)C1CC1

conformer: shape, ΔE (kcal/mol)
1: C1-C2-C3-C4 120°; C3-C4-C5-Cl6 -110°; C2-C3-C7-C8 -60°, 0.00
2: C1-C2-C3-C4 -118°; C3-C4-C5-Cl6 -108°; C2-C3-C7-C8 114°, 0.92
3: C1-C2-C3-C4 -112°; C3-C4-C5-Cl6 -105°; C2-C3-C7-C8 -77°, 1.26
4: C1-C2-C3-C4 -82°; C3-C4-C5-Cl6 115°; C2-C3-C7-C8 -127°, 2.70

### CC/C(=C\CCl)C1CC1

1: C1-C2-C3-C4 95°; C3-C4-C5-Cl6 109°; C2-C3-C7-C8 -87°, 0.00
2: C1-C2-C3-C4 -97°; C3-C4-C5-Cl6 -102°; C2-C3-C7-C8 -162°, 0.14
3: C1-C2-C3-C4 -97°; C3-C4-C5-Cl6 99°; C2-C3-C7-C8 87°, 0.16

### O=C[C@H]1C=CC2=CC=C[C@H]21

1: O1-C2-C3-C4 113°, 0.00
2: O1-C2-C3-C4 3°, 1.90

18
O=C[C@H]1C=CC2=CC=C[C@H]21 conformer 1, 0.00 kcal/mol
O -0.7074 2.0417 -2.3759
C -0.3038 1.4343 -1.4165
C 0.0949 -0.0237 -1.4369
C 1.5933 -0.1123 -1.1999
C 1.8833 -0.3382 0.0982
C 0.6414 -0.5038 0.8293
C 0.1108 -0.2071 2.0369
C -1.3455 -0.1620 1.8832
C -1.6944 -0.3872 0.5945
C -0.4552 -0.7332 -0.1722
H -0.1899 1.9230 -0.4307
H -0.2271 -0.4567 -2.3817
H 2.3131 0.0640 -1.9856
H 2.8746 -0.3516 0.5241
H 0.6443 0.0465 2.9395
H -2.0349 0.0317 2.6914
H -2.7008 -0.4627 0.2134
H -0.4966 -1.8025 -0.4112

18
O=C[C@H]1C=CC2=CC=C[C@H]21 conformer 2, 1.90 kcal/mol
O -0.0608 2.4945 1.2253
C 0.6348 1.5119 1.2596
C 0.1307 0.0926 1.4141
C -1.3778 0.0027 1.4598
C -1.8915 -0.3582 0.2687
C -0.7992 -0.5859 -0.6594
C -0.5068 -0.3601 -1.9591
C 0.9517 -0.2811 -2.0820
C 1.5381 -0.4161 -0.8702
C 0.4688 -0.7258 0.1348
H 1.7334 1.5930 1.1676
H 0.6215 -0.3193 2.3003
H -1.9531 0.2783 2.3306
H -2.9420 -0.4004 0.0267
H -1.2050 -0.1685 -2.7587
H 1.4739 -0.1283 -3.0147
H 2.6000 -0.4577 -0.6840
H 0.5835 -1.7715 0.4409

### O=C[C@H]1C=CC2=CC=C[C@@H]21

1: O1-C2-C3-C4 -123°, 0.00
2: O1-C2-C3-C4 2°, 0.61

18
O=C[C@H]1C=CC2=CC=C[C@@H]21 conformer 1, 0.00 kcal/mol
O -0.2410 -1.7139 -2.5608
C -1.1361 -1.3440 -1.8420
C -0.9608 -0.4119 -0.6735
C -1.4522 -1.0201 0.6362
C -0.6399 -0.7006 1.6611
C 0.4527 0.1097 1.1527
C 1.1820 1.1830 1.5272
C 1.6972 1.8185 0.3085
C 1.2491 1.1669 -0.7888
C 0.4954 -0.0451 -0.3405
H -2.1719 -1.6913 -2.0134
H -1.5565 0.4836 -0.8867
H -2.3616 -1.5998 0.7100
H -0.8093 -0.9589 2.6951
H 1.2995 1.5754 2.5255
H 2.3377 2.6878 0.3026
H 1.5148 1.3835 -1.8115
H 1.1009 -0.9227 -0.6017

18
O=C[C@H]1C=CC2=CC=C[C@@H]21 conformer 2, 0.61 kcal/mol
O -2.8450 0.8547 -1.7355
C -2.4040 0.3766 -0.7192
C -1.0606 -0.2858 -0.6054
C -0.2260 -0.2800 -1.8698
C 1.0785 -0.0875 -1.5981
C 1.2322 0.0980 -0.1647
C 2.0859 -0.2386 0.8255
C 1.3380 -0.2164 2.0884
C 0.0403 0.0903 1.8647
C -0.1197 0.4166 0.4128
H -2.9898 0.4138 0.2180
H -1.2295 -1.3138 -0.2657
H -0.6551 -0.4433 -2.8462
H 1.8803 -0.1174 -2.3192
H 3.1100 -0.5611 0.7202
H 1.7732 -0.4262 3.0541
H -0.7191 0.2228 2.6195
H -0.2896 1.4975 0.3206

### CC(=O)OC(=O)C(=O)Cl

1: C1-C2-O4-C5 -166°; C2-O4-C5-O6 -141°; O4-C5-C7-O8 33°, 0.00
2: C1-C2-O4-C5 156°; C2-O4-C5-O6 -27°; O4-C5-C7-O8 -9°, 1.57
3: C1-C2-O4-C5 78°; C2-O4-C5-O6 1°; O4-C5-C7-O8 7°, 2.17

12
CC(=O)OC(=O)C(=O)Cl conformer 1, 0.00 kcal/mol
C -1.4251 -1.5454 0.2004
C -0.3787 -0.6438 -0.3562
O -0.3412 -0.1399 -1.4392
O 0.6418 -0.4541 0.5608
C 1.5058 0.5749 0.3014
O 2.6713 0.4891 0.5043
C 0.8116 1.8918 -0.0730
O -0.2337 2.2169 0.3841
Cl 1.7694 2.8864 -1.1250
H -0.9643 -2.4610 0.5637
H -2.1571 -1.7631 -0.5678
H -1.8999 -1.0519 1.0464

12
CC(=O)OC(=O)C(=O)Cl conformer 2, 1.57 kcal/mol
C 0.5022 0.5795 -2.1072
C -0.3140 0.7259 -0.8678
O -1.1903 1.4942 -0.6482
O 0.0674 -0.2655 0.0578
C -0.1443 -0.0495 1.3776
O -0.2023 1.0000 1.9302
C -0.2500 -1.4099 2.0931
O -0.3067 -2.4512 1.5320
Cl -0.2914 -1.2429 3.8279
H 1.5346 0.8436 -1.8842
H 0.1073 1.2328 -2.8761
H 0.4876 -0.4570 -2.4351

12
CC(=O)OC(=O)C(=O)Cl conformer 3, 2.17 kcal/mol
C 0.3961 -1.8065 -0.6632
C -0.3655 -1.2617 0.4947
O -1.1899 -1.7875 1.1581
O 0.0726 0.0556 0.8667
C -0.3666 1.0443 0.0884
O -1.0908 0.9344 -0.8568
C 0.2129 2.3831 0.5802
O 1.0330 2.4768 1.4286
Cl -0.4583 3.7472 -0.2734
H 1.4564 -1.8141 -0.4168
H 0.0508 -2.8107 -0.8803
H 0.2492 -1.1610 -1.5263

### COc1cc(CC(=O)O)ccc1F

1: C1-O2-C3-C4 1°; C4-C5-C6-C7 65°; C5-C6-C7-O8 -87°; C6-C7-O9-H20 -177°, 0.00
2: C1-O2-C3-C4 2°; C4-C5-C6-C7 -60°; C5-C6-C7-O8 19°; C6-C7-O9-H20 -178°, 0.39
3: C1-O2-C3-C4 141°; C4-C5-C6-C7 -113°; C5-C6-C7-O8 -11°; C6-C7-O9-H20 179°, 2.50
4: C1-O2-C3-C4 -178°; C4-C5-C6-C7 85°; C5-C6-C7-O8 -98°; C6-C7-O9-H20 -177°, 2.74